## Effects of one substituent (calculated, isolated molecules, 298.15 K, ±0.03 eV)

### Bond dissociation enthalpy

substituent: molecule; product; bond dissociation enthalpy (eV)
- dimethylamino: COc1ccc(C(N)(O)CN(C)C)cc1; COc1ccc([C](N)CN(C)C)cc1 + [OH]; 3.666
- cyclobutyl: COc1ccc(C(N)(O)CC2CCC2)cc1; COc1ccc([C](N)CC2CCC2)cc1 + [OH]; 3.688
- chloromethyl: COc1ccc(C(N)(O)CCCl)cc1; COc1ccc([C](N)CCCl)cc1 + [OH]; 3.669
- carbamoyl: COc1ccc(C(N)(O)CC(N)=O)cc1; COc1ccc([C](N)CC(N)=O)cc1 + [OH]; 3.768
- H: COc1ccc(C(C)(N)O)cc1; COc1ccc([C](C)N)cc1 + [OH]; 3.684
- silyl: COc1ccc(C(N)(O)C[SiH3])cc1; COc1ccc([C](N)C[SiH3])cc1 + [OH]; 3.639

### Deprotonation enthalpy

substituent: molecule; product; deprotonation enthalpy (eV)
- cyclopropyl: CC(CC1CC1)C(=O)O; C[C-](CC1CC1)C(=O)O; 15.994
- hydroxy: CC(CO)C(=O)O; C[C-](CO)C(=O)O; 15.715
- formyl: CC(CC=O)C(=O)O; C[C-](CC=O)C(=O)O; 15.579
- methoxycarbonyl: COC(=O)CC(C)C(=O)O; COC(=O)C[C-](C)C(=O)O; 15.820
- aminomethyl: CC(CCN)C(=O)O; C[C-](CCN)C(=O)O; 15.940
- trifluoromethyl: CC(CC(F)(F)F)C(=O)O; C[C-](CC(F)(F)F)C(=O)O; 15.545
- ethyl: CCCC(C)C(=O)O; CCC[C-](C)C(=O)O; 16.028
- cyano: CC(CC#N)C(=O)O; C[C-](CC#N)C(=O)O; 15.453

### Oxime formation with NO

substituent: molecule; product; reaction enthalpy (eV)
- acetamido: CC(=O)NCC(=O)CC(C)C; CC(=O)NCC(CC(C)C)=NO + O; -0.438
- ethyl: CCCC(=O)CC(C)C; CCCC(CC(C)C)=NO + O; -0.426
- aminomethyl: CC(C)CC(=O)CCN; CC(C)CC(CCN)=NO + O; -0.383
- amino: CC(C)CC(=O)CN; CC(C)CC(CN)=NO + O; -0.416
- H: CC(=O)CC(C)C; CC(CC(C)C)=NO + O; -0.467
- cyano: CC(C)CC(=O)CC#N; CC(C)CC(CC#N)=NO + O; -0.481
- hydroxymethyl: CC(C)CC(=O)CCO; CC(C)CC(CCO)=NO + O; -0.432
- benzyl: CC(C)CC(=O)CCc1ccccc1; CC(C)CC(CCc1ccccc1)=NO + O; -0.459